## Bond dissociation enthalpy by substituent, computed (isolated molecules, 298.15 K, ±0.5 kcal/mol)

{"substituent": "chloro", "molecule": "CC(C)(C)N1CCC(Cl)C1", "product": "CC(C)(C)N1[CH]C(Cl)CC1 + [H]", "bond_dissociation_enthalpy_kcal_per_mol": 83.7}
{"substituent": "nitro", "molecule": "CC(C)(C)N1CCC([N+](=O)[O-])C1", "product": "CC(C)(C)N1[CH]C([N+](=O)[O-])CC1 + [H]", "bond_dissociation_enthalpy_kcal_per_mol": 85.5}
{"substituent": "fluoro", "molecule": "CC(C)(C)N1CCC(F)C1", "product": "CC(C)(C)N1[CH]C(F)CC1 + [H]", "bond_dissociation_enthalpy_kcal_per_mol": 86.8}
{"substituent": "acetoxy", "molecule": "CC(=O)OC1CCN(C(C)(C)C)C1", "product": "CC(=O)OC1[CH]N(C(C)(C)C)CC1 + [H]", "bond_dissociation_enthalpy_kcal_per_mol": 87.1}
{"substituent": "acetyl", "molecule": "CC(=O)C1CCN(C(C)(C)C)C1", "product": "CC(=O)C1[CH]N(C(C)(C)C)CC1 + [H]", "bond_dissociation_enthalpy_kcal_per_mol": 87.3}
{"substituent": "methoxy", "molecule": "COC1CCN(C(C)(C)C)C1", "product": "COC1[CH]N(C(C)(C)C)CC1 + [H]", "bond_dissociation_enthalpy_kcal_per_mol": 87.4}
{"substituent": "methylthio", "molecule": "CSC1CCN(C(C)(C)C)C1", "product": "CSC1[CH]N(C(C)(C)C)CC1 + [H]", "bond_dissociation_enthalpy_kcal_per_mol": 88.2}
{"substituent": "methoxycarbonyl", "molecule": "COC(=O)C1CCN(C(C)(C)C)C1", "product": "COC(=O)C1[CH]N(C(C)(C)C)CC1 + [H]", "bond_dissociation_enthalpy_kcal_per_mol": 88.2}
{"substituent": "formyl", "molecule": "CC(C)(C)N1CCC(C=O)C1", "product": "CC(C)(C)N1[CH]C(C=O)CC1 + [H]", "bond_dissociation_enthalpy_kcal_per_mol": 88.5}
{"substituent": "hydroxy", "molecule": "CC(C)(C)N1CCC(O)C1", "product": "CC(C)(C)N1[CH]C(O)CC1 + [H]", "bond_dissociation_enthalpy_kcal_per_mol": 88.7}
{"substituent": "methylsulfonyl", "molecule": "CC(C)(C)N1CCC(S(C)(=O)=O)C1", "product": "CC(C)(C)N1[CH]C(S(C)(=O)=O)CC1 + [H]", "bond_dissociation_enthalpy_kcal_per_mol": 88.7}
{"substituent": "trifluoromethyl", "molecule": "CC(C)(C)N1CCC(C(F)(F)F)C1", "product": "CC(C)(C)N1[CH]C(C(F)(F)F)CC1 + [H]", "bond_dissociation_enthalpy_kcal_per_mol": 88.7}
{"substituent": "vinyl", "molecule": "C=CC1CCN(C(C)(C)C)C1", "product": "C=CC1[CH]N(C(C)(C)C)CC1 + [H]", "bond_dissociation_enthalpy_kcal_per_mol": 88.7}
{"substituent": "tert-butyl", "molecule": "CC(C)(C)C1CCN(C(C)(C)C)C1", "product": "CC(C)(C)C1[CH]N(C(C)(C)C)CC1 + [H]", "bond_dissociation_enthalpy_kcal_per_mol": 88.8}
{"substituent": "acetamido", "molecule": "CC(=O)NC1CCN(C(C)(C)C)C1", "product": "CC(=O)NC1[CH]N(C(C)(C)C)CC1 + [H]", "bond_dissociation_enthalpy_kcal_per_mol": 88.9}
{"substituent": "benzyl", "molecule": "CC(C)(C)N1CCC(Cc2ccccc2)C1", "product": "CC(C)(C)N1[CH]C(Cc2ccccc2)CC1 + [H]", "bond_dissociation_enthalpy_kcal_per_mol": 88.9}
{"substituent": "phenyl", "molecule": "CC(C)(C)N1CCC(c2ccccc2)C1", "product": "CC(C)(C)N1[CH]C(c2ccccc2)CC1 + [H]", "bond_dissociation_enthalpy_kcal_per_mol": 89.0}
{"substituent": "cyclopropyl", "molecule": "CC(C)(C)N1CCC(C2CC2)C1", "product": "CC(C)(C)N1[CH]C(C2CC2)CC1 + [H]", "bond_dissociation_enthalpy_kcal_per_mol": 89.1}
{"substituent": "mercapto", "molecule": "CC(C)(C)N1CCC(S)C1", "product": "CC(C)(C)N1[CH]C(S)CC1 + [H]", "bond_dissociation_enthalpy_kcal_per_mol": 89.1}
{"substituent": "aminomethyl", "molecule": "CC(C)(C)N1CCC(CN)C1", "product": "CC(C)(C)N1[CH]C(CN)CC1 + [H]", "bond_dissociation_enthalpy_kcal_per_mol": 89.1}
{"substituent": "methyl", "molecule": "CC1CCN(C(C)(C)C)C1", "product": "CC1[CH]N(C(C)(C)C)CC1 + [H]", "bond_dissociation_enthalpy_kcal_per_mol": 89.1}
{"substituent": "isopropyl", "molecule": "CC(C)C1CCN(C(C)(C)C)C1", "product": "CC(C)C1[CH]N(C(C)(C)C)CC1 + [H]", "bond_dissociation_enthalpy_kcal_per_mol": 89.2}
{"substituent": "H", "molecule": "CC(C)(C)N1CCCC1", "product": "CC(C)(C)N1[CH]CCC1 + [H]", "bond_dissociation_enthalpy_kcal_per_mol": 89.2}
{"substituent": "ethyl", "molecule": "CCC1CCN(C(C)(C)C)C1", "product": "CCC1[CH]N(C(C)(C)C)CC1 + [H]", "bond_dissociation_enthalpy_kcal_per_mol": 89.3}
{"substituent": "dimethylamino", "molecule": "CN(C)C1CCN(C(C)(C)C)C1", "product": "CN(C)C1[CH]N(C(C)(C)C)CC1 + [H]", "bond_dissociation_enthalpy_kcal_per_mol": 89.4}
{"substituent": "amino", "molecule": "CC(C)(C)N1CCC(N)C1", "product": "CC(C)(C)N1[CH]C(N)CC1 + [H]", "bond_dissociation_enthalpy_kcal_per_mol": 89.5}
{"substituent": "cyano", "molecule": "CC(C)(C)N1CCC(C#N)C1", "product": "CC(C)(C)N1[CH]C(C#N)CC1 + [H]", "bond_dissociation_enthalpy_kcal_per_mol": 89.7}
{"substituent": "ethynyl", "molecule": "C#CC1CCN(C(C)(C)C)C1", "product": "C#CC1[CH]N(C(C)(C)C)CC1 + [H]", "bond_dissociation_enthalpy_kcal_per_mol": 89.9}
{"substituent": "carboxy", "molecule": "CC(C)(C)N1CCC(C(=O)O)C1", "product": "CC(C)(C)N1[CH]C(C(=O)O)CC1 + [H]", "bond_dissociation_enthalpy_kcal_per_mol": 90.6}
{"substituent": "carbamoyl", "molecule": "CC(C)(C)N1CCC(C(N)=O)C1", "product": "CC(C)(C)N1[CH]C(C(N)=O)CC1 + [H]", "bond_dissociation_enthalpy_kcal_per_mol": 90.9}
{"substituent": "hydroxymethyl", "molecule": "CC(C)(C)N1CCC(CO)C1", "product": "CC(C)(C)N1[CH]C(CO)CC1 + [H]", "bond_dissociation_enthalpy_kcal_per_mol": 91.1}

{"substituent": "diazomethyl", "molecule": "CC(C=[N+]=[N-])CC[N+](=O)[O-]", "product": "[CH3] + [N-]=[N+]=C[CH]CC[N+](=O)[O-]", "bond_dissociation_enthalpy_kcal_per_mol": 63.6}
{"substituent": "vinyl", "molecule": "C=CC(C)CC[N+](=O)[O-]", "product": "C=C[CH]CC[N+](=O)[O-] + [CH3]", "bond_dissociation_enthalpy_kcal_per_mol": 76.3}
{"substituent": "phenyl", "molecule": "CC(CC[N+](=O)[O-])c1ccccc1", "product": "[CH3] + O=[N+]([O-])CC[CH]c1ccccc1", "bond_dissociation_enthalpy_kcal_per_mol": 78.8}
{"substituent": "ethynyl", "molecule": "C#CC(C)CC[N+](=O)[O-]", "product": "C#C[CH]CC[N+](=O)[O-] + [CH3]", "bond_dissociation_enthalpy_kcal_per_mol": 79.4}
{"substituent": "dimethylamino", "molecule": "CC(CC[N+](=O)[O-])N(C)C", "product": "[CH3] + CN(C)[CH]CC[N+](=O)[O-]", "bond_dissociation_enthalpy_kcal_per_mol": 81.3}
{"substituent": "formyl", "molecule": "CC(C=O)CC[N+](=O)[O-]", "product": "[CH3] + O=C[CH]CC[N+](=O)[O-]", "bond_dissociation_enthalpy_kcal_per_mol": 81.6}
{"substituent": "methylthio", "molecule": "CSC(C)CC[N+](=O)[O-]", "product": "CS[CH]CC[N+](=O)[O-] + [CH3]", "bond_dissociation_enthalpy_kcal_per_mol": 82.3}
{"substituent": "acetyl", "molecule": "CC(=O)C(C)CC[N+](=O)[O-]", "product": "CC(=O)[CH]CC[N+](=O)[O-] + [CH3]", "bond_dissociation_enthalpy_kcal_per_mol": 82.8}
{"substituent": "cyano", "molecule": "CC(C#N)CC[N+](=O)[O-]", "product": "[CH3] + N#C[CH]CC[N+](=O)[O-]", "bond_dissociation_enthalpy_kcal_per_mol": 83.0}
{"substituent": "acetamido", "molecule": "CC(=O)NC(C)CC[N+](=O)[O-]", "product": "CC(=O)N[CH]CC[N+](=O)[O-] + [CH3]", "bond_dissociation_enthalpy_kcal_per_mol": 83.5}
{"substituent": "amino", "molecule": "CC(N)CC[N+](=O)[O-]", "product": "[CH3] + N[CH]CC[N+](=O)[O-]", "bond_dissociation_enthalpy_kcal_per_mol": 83.8}
{"substituent": "carboxy", "molecule": "CC(CC[N+](=O)[O-])C(=O)O", "product": "[CH3] + O=C(O)[CH]CC[N+](=O)[O-]", "bond_dissociation_enthalpy_kcal_per_mol": 84.2}
{"substituent": "methoxycarbonyl", "molecule": "COC(=O)C(C)CC[N+](=O)[O-]", "product": "COC(=O)[CH]CC[N+](=O)[O-] + [CH3]", "bond_dissociation_enthalpy_kcal_per_mol": 84.7}
{"substituent": "mercapto", "molecule": "CC(S)CC[N+](=O)[O-]", "product": "[CH3] + O=[N+]([O-])CC[CH]S", "bond_dissociation_enthalpy_kcal_per_mol": 84.9}
{"substituent": "carbamoyl", "molecule": "CC(CC[N+](=O)[O-])C(N)=O", "product": "[CH3] + NC(=O)[CH]CC[N+](=O)[O-]", "bond_dissociation_enthalpy_kcal_per_mol": 85.5}
{"substituent": "dimethylphosphoryl", "molecule": "CC(CC[N+](=O)[O-])P(C)(C)=O", "product": "[CH3] + CP(C)(=O)[CH]CC[N+](=O)[O-]", "bond_dissociation_enthalpy_kcal_per_mol": 85.8}
{"substituent": "tert-butyl", "molecule": "CC(CC[N+](=O)[O-])C(C)(C)C", "product": "[CH3] + CC(C)(C)[CH]CC[N+](=O)[O-]", "bond_dissociation_enthalpy_kcal_per_mol": 86.0}
{"substituent": "methoxy", "molecule": "COC(C)CC[N+](=O)[O-]", "product": "CO[CH]CC[N+](=O)[O-] + [CH3]", "bond_dissociation_enthalpy_kcal_per_mol": 86.7}
{"substituent": "cyclopropyl", "molecule": "CC(CC[N+](=O)[O-])C1CC1", "product": "[CH3] + O=[N+]([O-])CC[CH]C1CC1", "bond_dissociation_enthalpy_kcal_per_mol": 87.3}
{"substituent": "hydroxy", "molecule": "CC(O)CC[N+](=O)[O-]", "product": "[CH3] + O=[N+]([O-])CC[CH]O", "bond_dissociation_enthalpy_kcal_per_mol": 87.6}
{"substituent": "isopropyl", "molecule": "CC(C)C(C)CC[N+](=O)[O-]", "product": "CC(C)[CH]CC[N+](=O)[O-] + [CH3]", "bond_dissociation_enthalpy_kcal_per_mol": 87.6}
{"substituent": "nitro", "molecule": "CC(CC[N+](=O)[O-])[N+](=O)[O-]", "product": "[CH3] + O=[N+]([O-])[CH]CC[N+](=O)[O-]", "bond_dissociation_enthalpy_kcal_per_mol": 88.1}
{"substituent": "ethyl", "molecule": "CCC(C)CC[N+](=O)[O-]", "product": "CC[CH]CC[N+](=O)[O-] + [CH3]", "bond_dissociation_enthalpy_kcal_per_mol": 88.2}
{"substituent": "hydroxymethyl", "molecule": "CC(CO)CC[N+](=O)[O-]", "product": "[CH3] + O=[N+]([O-])CC[CH]CO", "bond_dissociation_enthalpy_kcal_per_mol": 88.5}
{"substituent": "aminomethyl", "molecule": "CC(CN)CC[N+](=O)[O-]", "product": "[CH3] + NC[CH]CC[N+](=O)[O-]", "bond_dissociation_enthalpy_kcal_per_mol": 88.6}
{"substituent": "benzyl", "molecule": "CC(CC[N+](=O)[O-])Cc1ccccc1", "product": "[CH3] + O=[N+]([O-])CC[CH]Cc1ccccc1", "bond_dissociation_enthalpy_kcal_per_mol": 88.7}
{"substituent": "methyl", "molecule": "CC(C)CC[N+](=O)[O-]", "product": "[CH3] + C[CH]CC[N+](=O)[O-]", "bond_dissociation_enthalpy_kcal_per_mol": 88.7}
{"substituent": "chloro", "molecule": "CC(Cl)CC[N+](=O)[O-]", "product": "[CH3] + O=[N+]([O-])CC[CH]Cl", "bond_dissociation_enthalpy_kcal_per_mol": 89.5}
{"substituent": "methylsulfonyl", "molecule": "CC(CC[N+](=O)[O-])S(C)(=O)=O", "product": "[CH3] + CS(=O)(=O)[CH]CC[N+](=O)[O-]", "bond_dissociation_enthalpy_kcal_per_mol": 89.7}
{"substituent": "H", "molecule": "CCCC[N+](=O)[O-]", "product": "[CH3] + [CH2]CC[N+](=O)[O-]", "bond_dissociation_enthalpy_kcal_per_mol": 90.1}
{"substituent": "bromo", "molecule": "CC(Br)CC[N+](=O)[O-]", "product": "[CH3] + O=[N+]([O-])CC[CH]Br", "bond_dissociation_enthalpy_kcal_per_mol": 90.3}
{"substituent": "acetoxy", "molecule": "CC(=O)OC(C)CC[N+](=O)[O-]", "product": "CC(=O)O[CH]CC[N+](=O)[O-] + [CH3]", "bond_dissociation_enthalpy_kcal_per_mol": 90.6}
{"substituent": "methylsulfonyloxy", "molecule": "CC(CC[N+](=O)[O-])OS(C)(=O)=O", "product": "[CH3] + CS(=O)(=O)O[CH]CC[N+](=O)[O-]", "bond_dissociation_enthalpy_kcal_per_mol": 90.7}
{"substituent": "trifluoromethyl", "molecule": "CC(CC[N+](=O)[O-])C(F)(F)F", "product": "[CH3] + O=[N+]([O-])CC[CH]C(F)(F)F", "bond_dissociation_enthalpy_kcal_per_mol": 91.6}
{"substituent": "dimethoxyphosphoryloxy", "molecule": "COP(=O)(OC)OC(C)CC[N+](=O)[O-]", "product": "COP(=O)(OC)O[CH]CC[N+](=O)[O-] + [CH3]", "bond_dissociation_enthalpy_kcal_per_mol": 91.9}
{"substituent": "sulfooxy", "molecule": "CC(CC[N+](=O)[O-])OS(=O)(=O)O", "product": "[CH3] + O=[N+]([O-])CC[CH]OS(=O)(=O)O", "bond_dissociation_enthalpy_kcal_per_mol": 92.9}
{"substituent": "fluoro", "molecule": "CC(F)CC[N+](=O)[O-]", "product": "[CH3] + O=[N+]([O-])CC[CH]F", "bond_dissociation_enthalpy_kcal_per_mol": 93.7}